Computed enthalpies of isomers (gas phase, 298.15 K):

**C8H18N2O (±0.9 kJ/mol)**

isomer: relative enthalpy (kJ/mol)
CN[C@@H](C)[C@@H]1CCNC[C@@H]1O: 5
CN[C@@H](C)[C@H]1CCNC[C@@H]1O: 1
CN[C@@H](C)[C@@H]1CCNC[C@H]1O: 1
CN[C@@H](C)[C@H]1CCNC[C@H]1O: 0

**C7H9ClNO4P (±3 kJ/mol)**

CP(C)C#C[C@@H]1CO[C@@](Cl)([N+](=O)[O-])O1: 756
COP(=O)(OC)Oc1ncccc1Cl: 0